**Proton affinities, computed (isolated molecules, 298.15 K, machine-learned potential, ±2 kJ/mol)**

CC(=O)OC1CCN(Cc2ccccc2)C(=O)C1

ion formed	atom	proton affinity (kJ/mol)
CC(=O)OC1CCN(Cc2ccccc2)C(=[OH+])C1	O	924.5
CC(=[OH+])OC1CCN(Cc2ccccc2)C(=O)C1	O	849.1
CC(=O)[OH+]C1CCN(Cc2ccccc2)C(=O)C1	O	797.1

COC(=O)N1CCC(C)C1

ion formed	atom	proton affinity (kJ/mol)
COC(=[OH+])N1CCC(C)C1	O	898.8
C[OH+]C(=O)N1CCC(C)C1	O	783.3